Conformers of CS(=O)(=O)[C@H]1[C@H]2CCC[C@H]21, calculated (isolated molecules, atoms numbered as in the SMILES, hydrogens last, ±0.1 kcal/mol)

| conformer | shape | ΔE (kcal/mol) |
| --- | --- | --- |
| 1 | C1-S2-C5-C6 -150° | 0.00 |
| 2 | C1-S2-C5-C6 -116° | 0.22 |